Calculated conformers (gas phase, atoms numbered as in the SMILES, hydrogens last, from a machine-learned potential, ±0.1 kcal/mol)

C=C(C)CO/C=C/Br:

conformer: shape | relative energy (kcal/mol)
1: C1-C2-C4-O5 -123°; C2-C4-O5-C6 -178°; C4-O5-C6-C7 0° | 0.00
2: C1-C2-C4-O5 141°; C2-C4-O5-C6 -72°; C4-O5-C6-C7 1° | 0.10
3: C1-C2-C4-O5 1°; C2-C4-O5-C6 -180°; C4-O5-C6-C7 0° | 0.25
4: C1-C2-C4-O5 -6°; C2-C4-O5-C6 -81°; C4-O5-C6-C7 7° | 0.70

C=C(C)CO/C=C\Br:

1: C1-C2-C4-O5 -126°; C2-C4-O5-C6 68°; C4-O5-C6-C7 -171° | 0.00
2: C1-C2-C4-O5 -125°; C2-C4-O5-C6 -177°; C4-O5-C6-C7 179° | 0.98
3: C1-C2-C4-O5 -2°; C2-C4-O5-C6 175°; C4-O5-C6-C7 173° | 1.13

FC(F)/C(=C\N1CCCCC1)c1ccccn1:

1: F1-C2-C4-C5 -82°; C4-C5-N6-C7 -155°; C2-C4-C12-C13 -153° | 0.00
2: F1-C2-C4-C5 41°; C4-C5-N6-C7 -166°; C2-C4-C12-C13 -154° | 0.19
3: F1-C2-C4-C5 -110°; C4-C5-N6-C7 -168°; C2-C4-C12-C13 -16° | 0.52
4: F1-C2-C4-C5 -109°; C4-C5-N6-C7 -170°; C2-C4-C12-C13 -16° | 1.10

C#C[C@H]1CCOC[C@H](Br)C1:

1: differs in other angles | 0.00
2: differs in other angles | 0.05
3: differs in other angles | 1.27
4: differs in other angles | 1.58
5: differs in other angles | 3.12

C=Cc1cc(O)c(C)c(CC(=O)c2ccccc2)c1:

1: C1-C2-C3-C4 -173°; C4-C5-O6-H24 1°; C7-C9-C10-C11 -144°; C9-C10-C11-O12 -108°; C10-C11-C13-C14 180° | 0.00
2: C1-C2-C3-C4 -3°; C4-C5-O6-H24 -176°; C7-C9-C10-C11 -59°; C9-C10-C11-O12 121°; C10-C11-C13-C14 -14° | 0.06
3: C1-C2-C3-C4 -176°; C4-C5-O6-H24 178°; C7-C9-C10-C11 60°; C9-C10-C11-O12 -117°; C10-C11-C13-C14 12° | 0.08
4: C1-C2-C3-C4 -178°; C4-C5-O6-H24 177°; C7-C9-C10-C11 62°; C9-C10-C11-O12 -115°; C10-C11-C13-C14 -170° | 0.08
5: C1-C2-C3-C4 -168°; C4-C5-O6-H24 -178°; C7-C9-C10-C11 -59°; C9-C10-C11-O12 119°; C10-C11-C13-C14 -8° | 0.09

N#C[C@H]1CN1c1ccc(C(F)(F)F)cc1:

1: C4-N5-C6-C7 -48°; C8-C9-C10-F11 -83° | 0.00
2: C4-N5-C6-C7 135°; C8-C9-C10-F11 -124° | 0.02